Calculated bonds broken and formed (isolated molecules, 298.15 K, bond dissociation enthalpies in kJ/mol, from a machine-learned potential, ±3 kJ/mol):

C1=CC(Oc2ccccc2)C=CN1 + ClCl (chlorine) -> Cl (hydrogen chloride) + Clc1cccc(OC2C=CNC=C2)c1
Broken: H-C in C1=CC(Oc2ccccc2)C=CN1 469.5, Cl-Cl in ClCl (chlorine) 242.0
Formed: H-Cl in Cl (hydrogen chloride) 431.1, C-Cl in Clc1cccc(OC2C=CNC=C2)c1 406.0
ΔH = 711.5 - 837.1 = -125.6 kJ/mol